Geometry, calculated (gas phase, Å, at the energy minimum):

CN(/C=C/c1ccncc1)C[SiH3], C9H14N2Si:

Rotational constants (GHz): 1.901, 0.320, 0.302

26
CN(/C=C/c1ccncc1)C[SiH3]
C -0.05 -2.69 0.58
N 0.91 -1.62 0.66
C 0.62 -0.44 0.03
C -0.45 -0.19 -0.77
C -0.66 1.06 -1.48
C -1.89 1.32 -2.08
C -2.11 2.52 -2.75
N -1.19 3.49 -2.86
C -0.01 3.24 -2.29
C 0.31 2.07 -1.61
C 1.73 -1.55 1.86
Si 0.80 -0.99 3.42
H -1.00 -2.44 1.07
H -0.25 -2.92 -0.47
H 0.37 -3.58 1.05
H 1.36 0.34 0.20
H -1.22 -0.94 -0.88
H -2.69 0.58 -2.03
H -3.06 2.71 -3.21
H 0.74 4.02 -2.38
H 1.30 1.95 -1.21
H 2.56 -0.87 1.68
H 2.18 -2.53 2.02
H 0.29 0.37 3.21
H -0.33 -1.90 3.69
H 1.73 -1.01 4.57

COC(=O)/C=C/N(C)CCC#N, C8H12N2O2:

Rotational constants (GHz): 2.148, 0.356, 0.347

24
COC(=O)/C=C/N(C)CCC#N
C -1.88 2.95 -3.13
O -1.03 2.60 -2.04
C -0.88 1.28 -1.85
O -1.42 0.45 -2.56
C -0.01 1.00 -0.71
C 0.25 -0.29 -0.42
N 1.08 -0.75 0.56
C 1.72 0.20 1.45
C 1.01 -2.14 0.92
C -0.14 -2.50 1.87
C 0.00 -1.85 3.18
N 0.16 -1.32 4.19
H -1.87 4.04 -3.17
H -1.51 2.53 -4.05
H -2.89 2.59 -2.95
H 0.39 1.83 -0.16
H -0.22 -1.06 -1.03
H 0.99 0.75 2.05
H 2.29 0.92 0.86
H 2.39 -0.33 2.12
H 0.89 -2.73 0.02
H 1.96 -2.43 1.38
H -0.18 -3.57 2.03
H -1.09 -2.19 1.43

COC(=O)/C=C/N(C)C[S@](C)=O, C7H13NO3S:

Rotational constants (GHz): 1.906, 0.327, 0.307

25
COC(=O)/C=C/N(C)C[S@](C)=O
C -3.91 1.46 1.97
O -2.52 1.60 1.64
C -2.10 0.79 0.66
O -2.84 0.00 0.10
C -0.68 0.98 0.38
C -0.12 0.24 -0.60
N 1.16 0.29 -1.02
C 2.09 1.21 -0.38
C 1.66 -0.68 -1.94
S 2.59 -2.08 -1.17
C 1.29 -2.63 -0.06
O 3.63 -1.45 -0.33
H -4.09 2.18 2.76
H -4.53 1.67 1.11
H -4.11 0.45 2.32
H -0.14 1.70 0.98
H -0.76 -0.47 -1.12
H 3.05 1.15 -0.88
H 2.25 0.94 0.67
H 1.69 2.22 -0.43
H 2.38 -0.24 -2.62
H 0.84 -1.12 -2.51
H 1.72 -3.44 0.52
H 1.01 -1.80 0.59
H 0.44 -2.98 -0.64